## Conformers of Cc1ccc([C@H]2CO2)[nH]1, computed (isolated molecules, atoms numbered as in the SMILES, hydrogens last, ±0.1 kcal/mol)

conformer: shape | relative energy (kcal/mol)
1: C4-C5-C6-C7 128° | 0.00
2: C4-C5-C6-C7 -49° | 2.57